**Bonds broken and formed (calculated, gas phase, 298.15 K, bond dissociation enthalpies in kJ/mol, ±2 kJ/mol)**

N#CC=CC1CC1O + N (ammonia) -> NC=CC1CC1O + C#N (hydrogen cyanide): ΔH 59.9 kJ/mol
  broken: C-C in N#CC=CC1CC1O 563.0, N-H in N (ammonia) 448.6
  formed: C-N in NC=CC1CC1O 423.4, C-H in C#N (hydrogen cyanide) 528.3

C=C(C)CC(=O)NC + [H][H] (hydrogen) -> C=C(C)C (isobutene) + CNC=O: ΔH -16.2 kJ/mol
  broken: C-C in C=C(C)CC(=O)NC 314.9, H-H in [H][H] (hydrogen) 435.4
  formed: C-H in C=C(C)C (isobutene) 372.2, C-H in CNC=O 394.3

C=CN1CCCC1 + BrBr (bromine) -> Br (hydrogen bromide) + C=CN1CCCC1Br: ΔH -80.6 kJ/mol
  broken: H-C in C=CN1CCCC1 372.0, Br-Br in BrBr (bromine) 192.5
  formed: H-Br in Br (hydrogen bromide) 364.7, C-Br in C=CN1CCCC1Br 280.4